Calculated electron affinities of radicals (gas phase, 298.15 K, from a machine-learned potential, ±0.5 kcal/mol)

radical	anion	electron affinity (kcal/mol)
[CH2]C(=O)OC1NC(=O)C1C(F)F	[CH2-]C(=O)OC1NC(=O)C1C(F)F	58.9
CC(=O)OC1[N]C(=O)C1C(F)F	CC(=O)OC1[N-]C(=O)C1C(F)F	84.4
CC(=O)OC1NC(=O)[C]1C(F)F	CC(=O)OC1NC(=O)[C-]1C(F)F	66.1
[CH2]C(=O)OC1NC(=O)C1P(C)C	[CH2-]C(=O)OC1NC(=O)C1P(C)C	55.0
CC(=O)OC1[N]C(=O)C1P(C)C	CC(=O)OC1[N-]C(=O)C1P(C)C	75.8
CC(=O)OC1NC(=O)[C]1P(C)C	CC(=O)OC1NC(=O)[C-]1P(C)C	52.8
CC(C)(C)[C]1C(=O)NC1B(O)O	CC(C)(C)[C-]1C(=O)NC1B(O)O	42.2
CC(C)(C)C1C(=O)[N]C1B(O)O	CC(C)(C)C1C(=O)[N-]C1B(O)O	71.8
CC(C)(C)C1C(=O)NC1B([O])O	CC(C)(C)C1C(=O)NC1B([O-])O	81.9
CC(C)(C)[C]1C(=O)NC1OC(F)(F)F	CC(C)(C)[C-]1C(=O)NC1OC(F)(F)F	52.9
CC(C)(C)C1C(=O)[N]C1OC(F)(F)F	CC(C)(C)C1C(=O)[N-]C1OC(F)(F)F	81.5
CC(C)(C)[C]1C(=O)NC1S(C)(=O)=O	CC(C)(C)[C-]1C(=O)NC1S(C)(=O)=O	58.4
CC(C)(C)C1C(=O)[N]C1S(C)(=O)=O	CC(C)(C)C1C(=O)[N-]C1S(C)(=O)=O	84.0
CC(C)(C)C1[C](S(C)(=O)=O)NC1=O	CC(C)(C)C1C(=O)N[C-]1S(C)(=O)=O	52.3
[CH2]S(=O)(=O)C1NC(=O)C1C(C)(C)C	[CH2-]S(=O)(=O)C1NC(=O)C1C(C)(C)C	63.7
CC(C)(C)C1[CH]C(=O)N1	CC(C)(C)C1[CH-]C(=O)N1	41.7
CC(C)(C)C1CC(=O)[N]1	CC(C)(C)C1CC(=O)[N-]1	65.0